Relaxed molecules, calculated positions (pm). Atoms in the order of the SMILES, hydrogens last

atom,x (pm),y (pm),z (pm)
C1,193.8,-386.9,180.9
O2,99.5,-294.8,232.3
C3,42.3,-209.3,143.5
C4,68.4,-208.6,6.7
C5,4.1,-116.1,-75.3
C6,-85.7,-23.3,-23.7
C7,-154.0,77.7,-112.1
C8,-59.5,178.9,-176.0
O9,19.3,119.4,-273.5
O10,-140.9,279.6,-233.8
C11,33.6,248.6,-74.6
C12,-28.8,319.2,41.7
O13,153.1,247.1,-94.9
C14,-111.4,-26.7,113.7
C15,-48.8,-118.1,196.7
H16,147.7,-454.3,108.5
H17,229.2,-444.1,266.0
H18,277.7,-335.3,134.1
H19,137.4,-278.9,-37.2
H20,24.8,-116.5,-181.4
H21,-228.8,132.8,-55.1
H22,-205.5,29.5,-195.2
H23,110.7,144.0,-251.3
H24,-93.8,309.8,-311.9
H25,42.0,390.0,83.7
H26,-54.1,245.0,117.5
H27,-120.4,369.5,11.1
H28,-182.7,42.8,156.3
H29,-68.9,-120.7,302.8

SMILES: COc1ccc(CC(O)(O)C(C)=O)cc1

---

atom,x (pm),y (pm),z (pm)
C1,-150.0,47.0,-365.2
C2,-25.9,25.1,-322.5
C3,11.8,-56.1,-202.5
O4,-109.6,-112.8,-148.0
C5,-91.6,-208.9,-57.3
O6,13.7,-261.7,-32.0
C7,-219.5,-240.2,15.7
S8,-249.6,-124.6,149.7
C9,-97.0,-121.4,238.2
O10,-349.6,-184.9,232.5
O11,-271.5,5.0,93.0
C12,80.1,26.9,-96.3
C13,210.8,-0.4,-57.6
C14,272.0,75.7,41.5
C15,203.3,179.0,105.0
C16,268.1,258.2,215.1
C17,71.8,205.1,65.9
C18,10.7,130.6,-34.1
H19,-167.7,108.1,-452.4
H20,-235.5,5.1,-314.4
H21,58.5,69.2,-374.0
H22,77.7,-137.9,-231.6
H23,-213.9,-339.4,59.3
H24,-307.1,-229.8,-48.0
H25,-70.0,-222.7,266.9
H26,-20.1,-75.7,176.3
H27,-116.8,-60.6,326.1
H28,264.3,-82.3,-103.8
H29,373.9,53.8,70.4
H30,256.3,207.9,311.2
H31,374.7,270.2,197.2
H32,223.3,357.0,223.8
H33,16.6,284.7,114.0
H34,-91.7,151.2,-62.2

SMILES: C=C[C@H](OC(=O)CS(C)(=O)=O)c1ccc(C)cc1

---

atom,x (pm),y (pm),z (pm)
O1,44.9,-104.1,176.8
C2,1.1,-67.5,70.1
C3,-138.6,-9.2,50.0
C4,-168.2,96.0,154.8
Cl5,-60.4,238.1,138.7
C6,-140.3,38.1,-96.2
C7,7.2,44.6,-139.9
C8,76.6,-66.5,-61.3
C9,226.3,-50.2,-40.9
O10,282.9,-160.7,26.4
H11,-210.3,-90.1,67.1
H12,-151.6,55.9,254.4
H13,-269.8,133.3,145.8
H14,-193.7,-34.4,-157.6
H15,-190.3,134.2,-107.3
H16,19.0,33.1,-247.5
H17,49.9,140.9,-111.4
H18,57.9,-163.5,-108.8
H19,244.6,43.0,13.7
H20,276.4,-43.0,-137.2
H21,236.5,-167.7,110.4

SMILES: O=C1[C@@H](CCl)CC[C@H]1CO